Computed forces (±0.00018 hartree/bohr), one bond to hydrogen stretched or pressed. Atoms in the order of the SMILES, hydrogens last

| molecule | bond | relaxed length (bohr) | length (bohr) | force on H, away from its neighbour (hartree/bohr) | energy above the relaxed shape (hartree) |
| --- | --- | --- | --- | --- | --- |
| COC[C@H](Cl)CCc1cccs1 | C6–H20 | 2.063 | 2.476 | -0.0761 | 0.0192 |
| CP(C)C(=O)/C=C\[C@H](O)[S@@](C)=O | C11–H23 | 2.056 | 2.673 | -0.0889 | 0.0371 |